Distorted molecules, computed forces (kcal/mol/Å, ±0.2) and positions (Å). Atoms in the order of the SMILES, hydrogens last

# COCc1cccc(P(=O)(O)O)c1

Energy above the relaxed shape: 49.3 kcal/mol

C1: force (-85.4, -109.6, 55.6); at (-1.518, -1.893, -2.219)
O2: force (32.8, 60.7, -25.4); at (-0.309, -1.742, -2.753)
C3: force (100.4, -101.7, -5.4); at (0.121, -0.387, -2.412)
C4: force (7.4, 36.6, 45.8); at (0.527, -0.363, -0.996)
C5: force (19.8, -100.0, -47.9); at (1.486, -1.201, -0.402)
C6: force (-14.5, 25.7, -82.4); at (1.802, -1.243, 0.962)
C7: force (23.6, -13.4, 126.8); at (1.320, -0.198, 1.684)
C8: force (-36.7, -2.7, -137.2); at (0.434, 0.703, 1.281)
P9: force (-17.6, 72.4, 25.4); at (-0.251, 1.893, 2.274)
O10: force (3.0, -14.0, 8.8); at (0.221, 2.000, 3.647)
O11: force (-97.5, -80.7, -63.9); at (-0.022, 3.331, 1.555)
O12: force (-10.9, -2.6, 2.3); at (-1.801, 1.712, 2.033)
C13: force (5.7, 11.9, 60.2); at (0.024, 0.626, -0.170)
H14: force (12.8, 15.8, -14.2); at (-2.368, -1.237, -2.427)
H15: force (15.4, 47.6, 19.6); at (-1.902, -2.961, -2.578)
H16: force (-0.8, 2.1, -31.4); at (-1.483, -1.960, -1.069)
H17: force (-5.7, 9.0, -0.2); at (1.028, -0.295, -3.022)
H18: force (-65.2, 58.1, -21.7); at (-0.539, 0.326, -2.637)
H19: force (-23.4, 63.6, 44.3); at (1.896, -2.145, -1.110)
H20: force (24.6, -25.6, 20.0); at (2.468, -1.960, 1.295)
H21: force (1.9, -5.9, -33.1); at (1.536, -0.128, 2.799)
H22: force (96.4, 66.1, 61.5); at (0.620, 3.762, 1.971)
H23: force (12.4, -6.7, -5.7); at (-2.373, 2.317, 2.536)
H24: force (1.6, -6.7, -1.8); at (-0.682, 1.380, -0.517)

# C=C(C)[C@@H](C[S@](C)=O)OC(C)=O

Energy above the relaxed shape: 131.4 kcal/mol

C1: force (-51.5, 182.0, -100.2); at (-0.907, -2.372, 0.582)
C2: force (-17.5, 59.6, 36.1); at (0.156, -1.591, 0.696)
C3: force (-59.1, -208.1, -76.2); at (1.256, -1.797, 1.639)
C4: force (54.8, -54.4, 3.6); at (0.079, -0.098, 0.325)
C5: force (31.4, -111.6, -135.9); at (0.862, 0.137, -0.871)
S6: force (55.6, 85.0, 24.0); at (1.162, 1.762, -1.290)
C7: force (165.9, 101.8, 247.9); at (2.117, 1.491, -2.861)
O8: force (-53.0, -41.2, -61.3); at (2.191, 2.359, -0.217)
O9: force (-111.2, 11.4, -41.5); at (-1.140, 0.328, 0.078)
C10: force (-31.4, 93.2, 34.4); at (-1.894, 0.582, 1.138)
C11: force (-11.1, -29.8, -41.5); at (-3.268, 1.249, 0.849)
O12: force (9.9, -30.4, 6.5); at (-1.453, 0.715, 2.252)
H13: force (46.2, -26.1, 40.1); at (-1.808, -1.949, -0.091)
H14: force (0.8, -168.1, 39.6); at (-0.883, -3.300, 0.730)
H15: force (-22.2, 73.4, 130.6); at (1.165, -1.369, 2.487)
H16: force (21.8, 86.5, -10.8); at (1.120, -3.110, 1.894)
H17: force (90.5, 12.6, -37.6); at (2.156, -1.655, 1.248)
H18: force (24.6, 6.5, 46.9); at (0.479, 0.576, 1.018)
H19: force (-24.2, 25.2, 26.0); at (1.819, -0.490, -1.022)
H20: force (22.8, 45.8, 68.4); at (0.299, -0.443, -1.936)
H21: force (-27.4, -19.5, -11.8); at (3.093, 1.072, -2.487)
H22: force (-10.3, 37.4, -15.1); at (2.546, 2.429, -3.070)
H23: force (-133.8, -120.1, -193.6); at (1.651, 1.104, -3.520)
H24: force (21.2, -4.6, -17.8); at (-3.806, 1.555, 1.776)
H25: force (1.0, -28.3, 30.9); at (-3.174, 2.093, 0.075)
H26: force (6.3, 21.9, 8.1); at (-3.883, 0.444, 0.350)

# CS/C=N\OC(C)=O

Energy above the relaxed shape: 129.3 kcal/mol

C1: force (13.6, -36.8, 10.8); at (-2.888, -0.903, 1.845)
S2: force (-85.1, 6.5, 177.1); at (-1.046, -0.087, 1.600)
C3: force (169.4, 29.3, -183.2); at (-1.001, -0.490, 0.131)
N4: force (-57.7, -4.1, 62.8); at (0.179, -0.150, -0.595)
O5: force (-9.2, -21.2, -67.6); at (1.125, 0.611, 0.409)
C6: force (73.4, 16.3, 90.8); at (2.260, 0.977, -0.338)
C7: force (60.6, 518.8, 42.6); at (2.457, 0.535, -1.762)
O8: force (-74.1, -32.5, -51.9); at (3.167, 1.536, 0.338)
H9: force (6.5, 4.4, 30.4); at (-3.494, -0.461, 1.013)
H10: force (24.1, -11.3, -80.6); at (-3.281, -0.744, 3.009)
H11: force (2.2, 69.0, 39.3); at (-2.818, -2.082, 1.457)
H12: force (-43.5, -27.2, -24.7); at (-1.687, -0.798, -0.564)
H13: force (-0.4, -461.6, -53.7); at (2.493, -0.285, -1.835)
H14: force (-4.7, -19.8, -15.3); at (1.758, 1.161, -2.308)
H15: force (-75.3, -29.9, 23.2); at (3.604, 0.996, -2.071)

# N=C(CCCO)c1ccccc1

Energy above the relaxed shape: 162.1 kcal/mol

N1: force (-6.0, 62.4, 8.3); at (0.857, -0.886, 1.859)
C2: force (-56.9, -22.6, -41.7); at (0.865, -0.368, 0.682)
C3: force (158.6, 52.8, 23.9); at (1.212, -1.359, -0.455)
C4: force (-192.3, 7.7, 40.2); at (0.211, -2.027, -1.173)
C5: force (239.8, 280.4, 249.1); at (-0.799, -2.844, -0.219)
O6: force (11.9, 26.4, -7.1); at (-0.034, -3.535, 0.845)
C7: force (70.9, -169.6, 88.8); at (0.138, 1.017, 0.208)
C8: force (-9.6, 106.6, -27.3); at (0.766, 1.622, -0.739)
C9: force (327.9, -66.8, -269.8); at (0.152, 2.949, -0.855)
C10: force (-221.1, -13.1, 225.6); at (-0.831, 3.424, -0.392)
C11: force (-11.2, 78.0, -59.4); at (-1.382, 2.640, 0.791)
C12: force (0.8, 39.8, -38.9); at (-0.852, 1.460, 1.043)
H13: force (9.1, -32.6, -6.2); at (0.506, -0.094, 2.478)
H14: force (-18.9, -6.3, 24.0); at (1.841, -0.811, -1.249)
H15: force (-51.3, 21.2, -11.7); at (2.096, -2.044, -0.051)
H16: force (37.6, -46.7, -64.2); at (0.483, -2.759, -1.801)
H17: force (48.0, -21.4, 3.3); at (-0.619, -1.325, -1.629)
H18: force (-216.4, -214.9, -148.3); at (-1.380, -3.374, -0.581)
H19: force (32.1, -39.6, -60.2); at (-1.457, -2.034, 0.530)
H20: force (-34.9, -34.8, -32.1); at (0.490, -2.827, 1.376)
H21: force (-3.8, 2.0, -7.5); at (1.694, 1.313, -1.183)
H22: force (-33.6, -42.9, 62.6); at (0.705, 3.639, -1.813)
H23: force (-40.6, 98.1, -24.7); at (-1.225, 4.305, -0.552)
H24: force (-7.4, 0.5, 5.0); at (-2.211, 3.047, 1.333)
H25: force (-32.6, -64.4, 68.4); at (-1.386, 0.872, 1.634)